## Conformers, computed (isolated molecules, atoms numbered as in the SMILES, hydrogens last, from a machine-learned potential, ±0.4 kJ/mol)

### OCSCc1ccc(C(F)(F)F)cc1

conformer	shape	energy above the lowest (kJ/mol)
1	H15-O1-C2-S3 -56°; O1-C2-S3-C4 -62°; C2-S3-C4-C5 -61°; S3-C4-C5-C6 -76°; C7-C8-C9-F10 -151°	0.0
2	H15-O1-C2-S3 56°; O1-C2-S3-C4 61°; C2-S3-C4-C5 60°; S3-C4-C5-C6 74°; C7-C8-C9-F10 112°	0.2
3	H15-O1-C2-S3 57°; O1-C2-S3-C4 66°; C2-S3-C4-C5 -177°; S3-C4-C5-C6 90°; C7-C8-C9-F10 31°	7.4
4	H15-O1-C2-S3 64°; O1-C2-S3-C4 -87°; C2-S3-C4-C5 59°; S3-C4-C5-C6 -111°; C7-C8-C9-F10 -45°	7.9
5	H15-O1-C2-S3 -50°; O1-C2-S3-C4 -63°; C2-S3-C4-C5 88°; S3-C4-C5-C6 75°; C7-C8-C9-F10 30°	8.6

### C[Si](C)(C)C/C(O)=C\S(C)(=O)=O

conformer	shape	energy above the lowest (kJ/mol)
1	C1-Si2-C5-C6 -159°; Si2-C5-C6-O7 -77°; C5-C6-O7-H24 178°; C6-C8-S9-C10 92°	0.0
2	C1-Si2-C5-C6 -69°; Si2-C5-C6-O7 80°; C5-C6-O7-H24 -1°; C6-C8-S9-C10 -109°	2.8
3	C1-Si2-C5-C6 -67°; Si2-C5-C6-O7 81°; C5-C6-O7-H24 180°; C6-C8-S9-C10 119°	3.6
4	C1-Si2-C5-C6 5°; Si2-C5-C6-O7 83°; C5-C6-O7-H24 -178°; C6-C8-S9-C10 115°	9.1

### C#CN[C@@](C)(Cl)Oc1oc([C@@H](N)c2nnns2)nc1Br

conformer	shape	energy above the lowest (kJ/mol)
1	C2-N3-C4-C5 39°; N3-C4-O7-C8 45°; C4-O7-C8-O9 81°; O9-C10-C11-N12 173°; C10-C11-N12-H27 -95°	0.0
2	C2-N3-C4-C5 59°; N3-C4-O7-C8 -67°; C4-O7-C8-O9 68°; O9-C10-C11-N12 79°; C10-C11-N12-H27 66°	6.7
3	C2-N3-C4-C5 38°; N3-C4-O7-C8 38°; C4-O7-C8-O9 81°; O9-C10-C11-N12 139°; C10-C11-N12-H27 168°	7.1
4	C2-N3-C4-C5 -45°; N3-C4-O7-C8 56°; C4-O7-C8-O9 85°; O9-C10-C11-N12 144°; C10-C11-N12-H27 171°	11.9

### C#CN[C@@](C)(Cl)Oc1oc([C@H](N)c2nnns2)nc1Br

conformer	shape	energy above the lowest (kJ/mol)
1	C2-N3-C4-C5 37°; N3-C4-O7-C8 56°; C4-O7-C8-O9 -84°; O9-C10-C11-N12 -137°; C10-C11-N12-H27 -171°	0.0
2	C2-N3-C4-C5 -45°; N3-C4-O7-C8 55°; C4-O7-C8-O9 82°; O9-C10-C11-N12 47°; C10-C11-N12-H27 -66°	4.0
3	C2-N3-C4-C5 43°; N3-C4-O7-C8 58°; C4-O7-C8-O9 -86°; O9-C10-C11-N12 64°; C10-C11-N12-H27 -167°	5.6
4	C2-N3-C4-C5 -43°; N3-C4-O7-C8 55°; C4-O7-C8-O9 85°; O9-C10-C11-N12 180°; C10-C11-N12-H27 -68°	7.6

### C/N=C(/N)Cc1ccc(Cl)cc1

conformer	shape	energy above the lowest (kJ/mol)
1	N2-C3-N4-H16 -14°; N2-C3-C5-C6 172°; C3-C5-C6-C7 -90°	0.0
2	N2-C3-N4-H16 14°; N2-C3-C5-C6 -146°; C3-C5-C6-C7 74°	0.0
3	N2-C3-N4-H16 -148°; N2-C3-C5-C6 119°; C3-C5-C6-C7 122°	0.3
4	N2-C3-N4-H16 -148°; N2-C3-C5-C6 130°; C3-C5-C6-C7 -64°	0.4
5	N2-C3-N4-H16 14°; N2-C3-C5-C6 76°; C3-C5-C6-C7 43°	0.9

### C/N=C(\N)Cc1ccc(Cl)cc1

conformer	shape	energy above the lowest (kJ/mol)
1	N2-C3-N4-H16 159°; N2-C3-C5-C6 -120°; C3-C5-C6-C7 -113°	0.0
2	N2-C3-N4-H16 -17°; N2-C3-C5-C6 -115°; C3-C5-C6-C7 58°	3.6